Electron affinities of radicals (computed, isolated molecules, 298.15 K, ±0.5 kcal/mol)

| radical | anion | electron affinity (kcal/mol) |
| --- | --- | --- |
| CCCNC(=O)[C](N)C(C)C | CCCNC(=O)[C-](N)C(C)C | 23.0 |
| CCCNC(=O)[C](N)F | CCCNC(=O)[C-](N)F | 23.2 |
| CCCNC(=O)[C](N)CC(C)=O | CCCNC(=O)[C-](N)CC(C)=O | 29.3 |
| CCCNC(=O)C([NH])C(C)C | CCCNC(=O)C([NH-])C(C)C | 37.7 |
| CCCNC(=O)[C](N)C(F)(F)F | CCCNC(=O)[C-](N)C(F)(F)F | 37.9 |
| CCCNC(=O)C([NH])CC(C)=O | CCCNC(=O)C([NH-])CC(C)=O | 40.6 |
| CCCNC(=O)C([NH])C(N)=O | CCCNC(=O)C([NH-])C(N)=O | 42.4 |
| CCCNC(=O)[C](N)C(N)=O | CCCNC(=O)[C-](N)C(N)=O | 43.1 |
| CCCNC(=O)C([NH])C=O | CCCNC(=O)C([NH-])C=O | 43.7 |
| CCCNC(=O)C([NH])C(F)(F)F | CCCNC(=O)C([NH-])C(F)(F)F | 49.6 |
| CCCNC(=O)[C](N)C=O | CCCNC(=O)[C-](N)C=O | 49.8 |
| CCCNC(=O)C(N)[CH]C(C)=O | CCCNC(=O)C(N)[CH-]C(C)=O | 56.8 |
| [CH2]C(=O)CC(N)C(=O)NCCC | [CH2-]C(=O)CC(N)C(=O)NCCC | 58.8 |
| CCC[N]C(=O)C(N)C(C)C | CCC[N-]C(=O)C(N)C(C)C | 66.2 |
| CCC[N]C(=O)C(N)F | CCC[N-]C(=O)C(N)F | 70.1 |
| CCC[N]C(=O)C(N)CC(C)=O | CCC[N-]C(=O)C(N)CC(C)=O | 70.7 |
| CCCNC(=O)C(N)C([NH])=O | CCCNC(=O)C(N)C([NH-])=O | 72.4 |
| CCC[N]C(=O)C(N)C(F)(F)F | CCC[N-]C(=O)C(N)C(F)(F)F | 74.5 |
| CCC[N]C(=O)C(N)C(N)=O | CCC[N-]C(=O)C(N)C(N)=O | 76.5 |
| CCC[N]C(=O)C(N)C=O | CCC[N-]C(=O)C(N)C=O | 76.6 |